**Conformers, calculated (gas phase, atoms numbered as in the SMILES, hydrogens last, ±0.1 kcal/mol)**

CC(=O)N[C@@H]1CCCCN([Si](C)(C)C)C1

| conformer | shape | ΔE (kcal/mol) |
| --- | --- | --- |
| 1 | C1-C2-N4-C5 176°; C2-N4-C5-C6 -78°; C9-N10-Si11-C12 -34° | 0.00 |
| 2 | C1-C2-N4-C5 -177°; C2-N4-C5-C6 -161°; C9-N10-Si11-C12 -41° | 0.13 |
| 3 | C1-C2-N4-C5 -178°; C2-N4-C5-C6 -154°; C9-N10-Si11-C12 79° | 0.78 |
| 4 | C1-C2-N4-C5 -180°; C2-N4-C5-C6 -82°; C9-N10-Si11-C12 -63° | 1.18 |
| 5 | C1-C2-N4-C5 -177°; C2-N4-C5-C6 -144°; C9-N10-Si11-C12 -49° | 2.17 |

CC(=O)O[C@@H](CO)COc1ccccc1

| conformer | shape | ΔE (kcal/mol) |
| --- | --- | --- |
| 1 | C1-C2-O4-C5 -174°; C2-O4-C5-C6 -59°; O4-C5-C6-O7 95°; C5-C6-O7-H22 -60°; O4-C5-C8-O9 63°; hydrogen bond O7-H···O3 1.89 Å | 0.00 |
| 2 | C1-C2-O4-C5 177°; C2-O4-C5-C6 70°; O4-C5-C6-O7 -102°; C5-C6-O7-H22 51°; O4-C5-C8-O9 63°; hydrogen bond O7-H···O3 1.96 Å | 0.36 |
| 3 | C1-C2-O4-C5 179°; C2-O4-C5-C6 90°; O4-C5-C6-O7 -56°; C5-C6-O7-H22 -38°; O4-C5-C8-O9 176°; hydrogen bond O7-H···O3 2.21 Å | 0.49 |
| 4 | C1-C2-O4-C5 -176°; C2-O4-C5-C6 76°; O4-C5-C6-O7 46°; C5-C6-O7-H22 50°; O4-C5-C8-O9 -71° | 0.53 |
| 5 | C1-C2-O4-C5 178°; C2-O4-C5-C6 86°; O4-C5-C6-O7 -174°; C5-C6-O7-H22 74°; O4-C5-C8-O9 72° | 0.75 |

C1CC[C@@]23CCS[C@@H]2NC[C@@H]3C1

| conformer | shape | ΔE (kcal/mol) |
| --- | --- | --- |
| 1 | C5 on C4 axial; C8 on C4 equatorial; C10 on C11 equatorial | 0.00 |
| 2 | C5 on C4 axial; C8 on C4 equatorial; C10 on C11 equatorial | 1.44 |
| 3 | differs in other angles | 4.98 |
| 4 | differs in other angles | 6.46 |